Reaction energies (calculated, isolated molecules, 298.15 K, machine-learned potential, ±2 kJ/mol)

reaction	type	ΔH (kJ/mol)
CNC(=O)CC(C)S + O = CC(S)CC(=O)O + CN	reverse of the condensation of the acid with methylamine	23.3
CC(S)(Cl)CC(=O)O + Cl = CC(S)CC(=O)O + ClCl	reverse of the chlorination of a saturated carbon	116.4
CC + O=C(O)CCS = CC(S)CC(=O)O + C	reverse of the exchange of groups with methane	-18.9
CC(C)S + O=C=O = CC(S)CC(=O)O	reverse of the loss of carbon dioxide	26.3
FC(F)(F)CC(S)CCl + Cl = CC(S)CC(F)(F)F + ClCl	reverse of the chlorination of a saturated carbon	117.8
CC(S)(Cl)CC(F)(F)F + Cl = CC(S)CC(F)(F)F + ClCl	reverse of the chlorination of a saturated carbon	110.0
CC(C)S + CC(F)(F)F = CC(S)CC(F)(F)F + C	reverse of the exchange of groups with methane	0.6
CCC(F)(F)F + CCS = CC(S)CC(F)(F)F + C	reverse of the exchange of groups with methane	-8.7
CC(S)(Cl)CC(N)=O + Cl = CC(S)CC(N)=O + ClCl	reverse of the chlorination of a saturated carbon	119.8
CCC(C)S + NC=O = CC(S)CC(N)=O + C	reverse of the exchange of groups with methane	-39.8
CC(S)CC(=O)O + N = CC(S)CC(N)=O + O	reverse of the hydrolysis of the C(=O)-N bond	-4.3
CC(C)S + CC(N)=O = CC(S)CC(N)=O + C	reverse of the exchange of groups with methane	-15.5
CCCCC(C)S = CC(S)CC1CC1 + [H][H]	reverse of the opening of the three-membered ring with hydrogen	149.8
CC(S)(Cl)CC1CC1 + Cl = CC(S)CC1CC1 + ClCl	reverse of the chlorination of a saturated carbon	127.0
CCC1CC1 + CCS = CC(S)CC1CC1 + C	reverse of the exchange of groups with methane	-21.0
CC(C)CC(C)S = CC(S)CC1CC1 + [H][H]	reverse of the opening of the three-membered ring with hydrogen	156.1